Computed conformers (isolated molecules, atoms numbered as in the SMILES, hydrogens last, ±0.4 kJ/mol)

COC(C[N+](=O)[O-])(OC)C(C)C

conformer: shape | relative energy (kJ/mol)
1: C1-O2-C3-C4 -180°; O2-C3-C4-N5 179°; C3-C4-N5-O6 109°; O2-C3-O8-C9 -56°; O2-C3-C10-C11 58° | 0.0
2: C1-O2-C3-C4 -55°; O2-C3-C4-N5 -61°; C3-C4-N5-O6 86°; O2-C3-O8-C9 56°; O2-C3-C10-C11 -171° | 4.9
3: C1-O2-C3-C4 176°; O2-C3-C4-N5 72°; C3-C4-N5-O6 -76°; O2-C3-O8-C9 55°; O2-C3-C10-C11 -175° | 7.5
4: C1-O2-C3-C4 176°; O2-C3-C4-N5 -15°; C3-C4-N5-O6 -84°; O2-C3-O8-C9 55°; O2-C3-C10-C11 -42° | 15.6
5: C1-O2-C3-C4 -60°; O2-C3-C4-N5 170°; C3-C4-N5-O6 -119°; O2-C3-O8-C9 65°; O2-C3-C10-C11 -39° | 16.8

NC[C@H]1CCN(Br)C1

1: H9-N1-C2-C3 -66°; N1-C2-C3-C4 -175° | 0.0
2: H9-N1-C2-C3 -176°; N1-C2-C3-C4 66° | 0.4
3: H9-N1-C2-C3 -80°; N1-C2-C3-C4 -55° | 1.4
4: H9-N1-C2-C3 62°; N1-C2-C3-C4 -178° | 1.6
5: H9-N1-C2-C3 -59°; N1-C2-C3-C4 67° | 2.0

COC(=O)[C@H]1CC[C@H]2CC[C@H](C=O)C[C@H]2N1CCO

1: C1-O2-C3-O4 -2°; O2-C3-C5-C6 43°; C10-C11-C12-O13 -124°; C15-N16-C17-C18 108°; N16-C17-C18-O19 57°; hydrogen bond O19-H···O4 2.00 Å | 0.0
2: C1-O2-C3-O4 5°; O2-C3-C5-C6 -61°; C10-C11-C12-O13 4°; C15-N16-C17-C18 104°; N16-C17-C18-O19 52° | 15.7
3: C1-O2-C3-O4 1°; O2-C3-C5-C6 83°; C10-C11-C12-O13 -122°; C15-N16-C17-C18 166°; N16-C17-C18-O19 -174° | 17.5
4: C1-O2-C3-O4 4°; O2-C3-C5-C6 -88°; C10-C11-C12-O13 -139°; C15-N16-C17-C18 157°; N16-C17-C18-O19 -57° | 18.5
5: C1-O2-C3-O4 -3°; O2-C3-C5-C6 173°; C10-C11-C12-O13 -122°; C15-N16-C17-C18 -58°; N16-C17-C18-O19 -175° | 20.3

COC(=O)[C@H]1CC[C@H]2CC[C@@H](C=O)C[C@H]2N1CCO

1: C1-O2-C3-O4 -3°; O2-C3-C5-C6 -177°; C10-C11-C12-O13 2°; C15-N16-C17-C18 -167°; N16-C17-C18-O19 -76°; C3 on C5 axial; C9 on C8 equatorial; C14 on C15 axial; C17 on N16 equatorial; C7 on C8 axial; C12 on C11 equatorial; N16 on C15 equatorial | 0.0
2: C1-O2-C3-O4 0°; O2-C3-C5-C6 88°; C10-C11-C12-O13 -118°; C15-N16-C17-C18 161°; N16-C17-C18-O19 -60°; hydrogen bond O19-H···O4 2.07 Å | 7.0
3: C1-O2-C3-O4 0°; O2-C3-C5-C6 84°; C10-C11-C12-O13 127°; C15-N16-C17-C18 164°; N16-C17-C18-O19 -60°; hydrogen bond O19-H···O4 2.06 Å | 14.5
4: C1-O2-C3-O4 1°; O2-C3-C5-C6 -34°; C10-C11-C12-O13 -121°; C15-N16-C17-C18 -69°; N16-C17-C18-O19 -63°; hydrogen bond O19-H···O4 2.05 Å | 15.7
5: C1-O2-C3-O4 0°; O2-C3-C5-C6 -63°; C10-C11-C12-O13 2°; C15-N16-C17-C18 -84°; N16-C17-C18-O19 58° | 16.1

COC(=O)[C@H]1CC[C@@H]2CC[C@H](C=O)C[C@H]2N1CCO

1: C1-O2-C3-O4 -6°; O2-C3-C5-C6 164°; C10-C11-C12-O13 9°; C15-N16-C17-C18 -106°; N16-C17-C18-O19 -55°; C3 on C5 equatorial; C9 on C8 equatorial; C14 on C15 equatorial; C17 on N16 axial; C7 on C8 equatorial; C12 on C11 axial; N16 on C15 equatorial; hydrogen bond O19-H···N16 2.29 Å | 0.0
2: C1-O2-C3-O4 1°; O2-C3-C5-C6 -164°; C10-C11-C12-O13 -131°; C15-N16-C17-C18 149°; N16-C17-C18-O19 -53°; hydrogen bond O19-H···N16 2.26 Å | 7.7
3: C1-O2-C3-O4 0°; O2-C3-C5-C6 60°; C10-C11-C12-O13 8°; C15-N16-C17-C18 -107°; N16-C17-C18-O19 -179°; C3 on C5 equatorial; C9 on C8 equatorial; C14 on C15 equatorial; C17 on N16 axial; C7 on C8 equatorial; C12 on C11 axial; N16 on C15 equatorial | 14.3
4: C1-O2-C3-O4 0°; O2-C3-C5-C6 52°; C10-C11-C12-O13 8°; C15-N16-C17-C18 -152°; N16-C17-C18-O19 49°; hydrogen bond O19-H···N16 2.16 Å | 21.9
5: C1-O2-C3-O4 -2°; O2-C3-C5-C6 160°; C10-C11-C12-O13 11°; C15-N16-C17-C18 79°; N16-C17-C18-O19 -71°; C3 on C5 equatorial; C9 on C8 equatorial; C14 on C15 equatorial; C17 on N16 axial; C7 on C8 equatorial; C12 on C11 axial; N16 on C15 equatorial | 25.4

OB(O)[C@H]1CC[C@H]2CCCCC[C@H]2[C@H](/N=C/c2ccnnn2)C1

1: H24-O1-B2-O3 -1°; O1-B2-O3-H25 179°; O1-B2-C4-C5 38°; C13-C14-N15-C16 128°; N15-C16-C17-C18 3° | 0.0
2: H24-O1-B2-O3 1°; O1-B2-O3-H25 0°; O1-B2-C4-C5 -137°; C13-C14-N15-C16 122°; N15-C16-C17-C18 -2° | 1.7
3: H24-O1-B2-O3 1°; O1-B2-O3-H25 0°; O1-B2-C4-C5 -135°; C13-C14-N15-C16 130°; N15-C16-C17-C18 -1° | 7.5
4: H24-O1-B2-O3 0°; O1-B2-O3-H25 -2°; O1-B2-C4-C5 -167°; C13-C14-N15-C16 -82°; N15-C16-C17-C18 4° | 17.5
5: H24-O1-B2-O3 0°; O1-B2-O3-H25 1°; O1-B2-C4-C5 42°; C13-C14-N15-C16 -72°; N15-C16-C17-C18 1° | 23.3